Calculated bond strengths of CC(C)(C)c1ccc2nc(C(F)(F)F)[nH]c2c1 (gas phase, 298.15 K, from a machine-learned potential, ±3 kJ/mol):

bond	radicals formed	bond dissociation enthalpy (kJ/mol)
C-C	methyl radical ([CH3]) + C[C](C)c1ccc2nc(C(F)(F)F)[nH]c2c1	316.8
C-C	tert-butyl radical (C[C](C)C) + FC(F)(F)c1nc2cc[c]cc2[nH]1	414.2
C-C	CC(C)(C)c1ccc2n[c][nH]c2c1 + F[C](F)F	463.0
C-F	CC(C)(C)c1ccc2nc([C](F)F)[nH]c2c1 + fluorine atom ([F])	497.6
C-H	[CH2]C(C)(C)c1ccc2nc(C(F)(F)F)[nH]c2c1 + hydrogen atom ([H])	427.9
C-H	CC(C)(C)c1[c]cc2nc(C(F)(F)F)[nH]c2c1 + hydrogen atom ([H])	467.8
C-H	CC(C)(C)c1c[c]c2nc(C(F)(F)F)[nH]c2c1 + hydrogen atom ([H])	479.5
N-H	CC(C)(C)c1ccc2c(c1)[N]C(C(F)(F)F)=N2 + hydrogen atom ([H])	413.9
C-H	CC(C)(C)c1[c]c2[nH]c(C(F)(F)F)nc2cc1 + hydrogen atom ([H])	471.1